**Tautomers, computed (gas phase, 298.15 K, ±0.5 kcal/mol)**

tautomer A	tautomer B	ΔH (A to B) (kcal/mol)	ΔG (A to B) (kcal/mol)
CC(=O)Nc1c[nH]c(OC(C)=O)n1	C=C(O)Nc1cnc(OC(=C)O)[nH]1	50.5	51.5
CC(=O)Nc1c[nH]c(OC(C)=O)n1	C=C(O)Oc1nc(N=C(C)O)c[nH]1	31.3	32.7
CC(=O)Nc1c[nH]c(OC(C)=O)n1	C=C(O)Nc1c[nH]c(OC(=C)O)n1	50.6	51.2
CC(=O)Nc1c[nH]c(OC(C)=O)n1	CC(=O)Oc1ncc(N=C(C)O)[nH]1	13.3	14.0
[N-]=[N+]=NC(=O)CBr	[N-]=[N+]=NC(O)=CBr	16.7	16.9
NC(=O)c1nc2ccccc2[nH]1	N=C(O)c1nc2ccccc2[nH]1	12.0	12.6
NC(=O)c1nc2ccccc2[nH]1	NC(=O)C1N=c2ccccc2=N1	38.4	38.2
NC(=O)c1nc2ccccc2[nH]1	NC(O)=C1N=c2ccccc2=N1	23.8	24.3
NC(=O)c1nc2ccccc2[nH]1	N=C(O)C1N=c2ccccc2=N1	50.7	50.7
[N-]=[N+]=NCC(=O)OCO	[N-]=[N+]=NC=C(O)OCO	23.0	22.7
CC(=O)c1cnc(C#N)cn1	C=C(O)c1cnc(C#N)cn1	7.6	8.5
O=C1CC(Br)CCN1O	OC1=CC(Br)CCN1O	20.0	20.0
COC(=O)CNS(=O)(=O)CF	COC(O)=CNS(=O)(=O)CF	26.1	25.6
N#CCC1CC(=O)N1	N#CCC1C=C(O)N1	30.2	30.4
N#CCC1CC(=O)N1	N#CCC1CC(O)=N1	14.3	14.7
CS(=O)(=O)c1cccc(CCC(=O)O)c1	CS(=O)(=O)c1cccc(CC=C(O)O)c1	25.7	25.1
CSc1cccc(NC[N+](=O)[O-])c1	CSc1cccc(NC=[N+]([O-])O)c1	10.3	9.5
NC(=O)c1c[nH]c2cc(CO)ccc12	NC(O)=C1C=Nc2cc(CO)ccc21	22.1	21.8
NC(=O)c1c[nH]c2cc(CO)ccc12	N=C(O)c1c[nH]c2cc(CO)ccc12	11.1	11.3
NC(=O)c1c[nH]c2cc(CO)ccc12	N=C(O)C1C=Nc2cc(CO)ccc21	24.7	24.7
NC(=O)c1c[nH]c2cc(CO)ccc12	NC(=O)C1C=Nc2cc(CO)ccc21	12.8	12.4
CCCNS(=O)(=O)CC(=O)O	CCCNS(=O)(=O)C=C(O)O	14.3	14.8